Calculated reaction energies (gas phase, 298.15 K, ±3 kJ/mol):

reaction                                                                                                   type                                                 heat of reaction (kJ/mol)  ΔG (kJ/mol)
c1cc2cnncc2[nH]1 + nitric acid (O[N+](=O)[O-]) → O=[N+]([O-])c1nncc2cc[nH]c12 + water (O)                  nitration of the aromatic ring with nitric acid      -126                       -119
c1cc2cnncc2[nH]1 + chlorine (ClCl) → Clc1c[nH]c2cnncc12 + hydrogen chloride (Cl)                           chlorination of the aromatic ring                    -108                       -107
c1cc2cnncc2[nH]1 + nitric acid (O[N+](=O)[O-]) → O=[N+]([O-])c1nncc2[nH]ccc12 + water (O)                  nitration of the aromatic ring with nitric acid      -113                       -108
c1cc2cnncc2[nH]1 + chlorine (ClCl) → Clc1nncc2[nH]ccc12 + hydrogen chloride (Cl)                           chlorination of the aromatic ring                    -128                       -126
c1cc2cnncc2nc1SCC1CCCC1 + hydrogen peroxide (OO) → O=S(CC1CCCC1)c1ccc2cnncc2n1 + water (O)                 oxidation of the sulfur atom with hydrogen peroxide  -193                       -188
c1cc2cnncc2nc1SCC1CCCC1 + nitric acid (O[N+](=O)[O-]) → O=[N+]([O-])c1nncc2ccc(SCC3CCCC3)nc12 + water (O)  nitration of the aromatic ring with nitric acid      -104                       -98
c1cc2cnncc2nc1SCC1CCCC1 + nitric acid (O[N+](=O)[O-]) → O=[N+]([O-])c1cc2cnncc2nc1SCC1CCCC1 + water (O)    nitration of the aromatic ring with nitric acid      -95                        -89
c1cc2cnncc2nc1SCC1CCCC1 + chlorine (ClCl) → Clc1nncc2nc(SCC3CCCC3)ccc12 + hydrogen chloride (Cl)           chlorination of the aromatic ring                    -126                       -124
c1cc2cnncc2o1 + chlorine (ClCl) → Clc1nncc2ccoc12 + hydrogen chloride (Cl)                                 chlorination of the aromatic ring                    -118                       -116
c1cc2cnncc2o1 + nitric acid (O[N+](=O)[O-]) → O=[N+]([O-])c1nncc2occc12 + water (O)                        nitration of the aromatic ring with nitric acid      -109                       -103
c1cc2cnncc2o1 + nitric acid (O[N+](=O)[O-]) → O=[N+]([O-])c1nncc2ccoc12 + water (O)                        nitration of the aromatic ring with nitric acid      -93                        -87
c1cc2cnncc2o1 + chlorine (ClCl) → Clc1coc2cnncc12 + hydrogen chloride (Cl)                                 chlorination of the aromatic ring                    -104                       -102
c1cc2cnoc2cn1 + nitric acid (O[N+](=O)[O-]) → O=[N+]([O-])c1cncc2oncc12 + water (O)                        nitration of the aromatic ring with nitric acid      -112                       -107
c1cc2cnoc2cn1 + nitric acid (O[N+](=O)[O-]) → O=[N+]([O-])c1noc2cnccc12 + water (O)                        nitration of the aromatic ring with nitric acid      -85                        -80
c1cc2cnoc2cn1 + chlorine (ClCl) → Clc1cc2cnoc2cn1 + hydrogen chloride (Cl)                                 chlorination of the aromatic ring                    -122                       -120
c1cc2cnoc2cn1 + chlorine (ClCl) → Clc1noc2cnccc12 + hydrogen chloride (Cl)                                 chlorination of the aromatic ring                    -109                       -107
c1cc2cnsc2cn1 + chlorine (ClCl) → Clc1cc2cnsc2cn1 + hydrogen chloride (Cl)                                 chlorination of the aromatic ring                    -123                       -121
c1cc2cnsc2cn1 + nitric acid (O[N+](=O)[O-]) → O=[N+]([O-])c1cc2cnsc2cn1 + water (O)                        nitration of the aromatic ring with nitric acid      -116                       -111
c1cc2cnsc2cn1 + nitric acid (O[N+](=O)[O-]) → O=[N+]([O-])c1nsc2cnccc12 + water (O)                        nitration of the aromatic ring with nitric acid      -102                       -96
c1cc2cnsc2cn1 + chlorine (ClCl) → Clc1cncc2sncc12 + hydrogen chloride (Cl)                                 chlorination of the aromatic ring                    -118                       -116
c1cc2conc2cn1 + chlorine (ClCl) → Clc1cncc2nocc12 + hydrogen chloride (Cl)                                 chlorination of the aromatic ring                    -118                       -116
c1cc2conc2cn1 + nitric acid (O[N+](=O)[O-]) → O=[N+]([O-])c1nccc2conc12 + water (O)                        nitration of the aromatic ring with nitric acid      -96                        -91
c1cc2conc2cn1 + chlorine (ClCl) → Clc1nccc2conc12 + hydrogen chloride (Cl)                                 chlorination of the aromatic ring                    -125                       -123
c1cc2conc2cn1 + nitric acid (O[N+](=O)[O-]) → O=[N+]([O-])c1onc2cnccc12 + water (O)                        nitration of the aromatic ring with nitric acid      -88                        -83
c1cc2cscc2cn1 + nitric acid (O[N+](=O)[O-]) → O=[N+]([O-])c1scc2cnccc12 + water (O)                        nitration of the aromatic ring with nitric acid      -111                       -105
c1cc2cscc2cn1 + chlorine (ClCl) → Clc1scc2ccncc12 + hydrogen chloride (Cl)                                 chlorination of the aromatic ring                    -104                       -102
c1cc2cscc2cn1 + nitric acid (O[N+](=O)[O-]) → O=[N+]([O-])c1cc2cscc2cn1 + water (O)                        nitration of the aromatic ring with nitric acid      -122                       -117
c1cc2cscc2cn1 + chlorine (ClCl) → Clc1cncc2cscc12 + hydrogen chloride (Cl)                                 chlorination of the aromatic ring                    -123                       -121